## Electron affinities of radicals (computed, gas phase, 298.15 K, machine-learned potential, ±3 kJ/mol)

radical	anion	electron affinity (kJ/mol)
[O]B(O)OB(O)C(=Cc1ccns1)c1ccsn1	[O-]B(O)OB(O)C(=Cc1ccns1)c1ccsn1	368.1
[O]B(OB(O)O)C(=Cc1ccns1)c1ccsn1	[O-]B(OB(O)O)C(=Cc1ccns1)c1ccsn1	431.2
[O]B(O)ONc1ccc(NCCc2onc3c2OCN3)nc1	[O-]B(O)ONc1ccc(NCCc2onc3c2OCN3)nc1	363.9
OB(O)O[N]c1ccc(NCCc2onc3c2OCN3)nc1	OB(O)O[N-]c1ccc(NCCc2onc3c2OCN3)nc1	177.1
OB(O)ONc1ccc([N]CCc2onc3c2OCN3)nc1	OB(O)ONc1ccc([N-]CCc2onc3c2OCN3)nc1	247.0
OB(O)ONc1ccc(NCCc2onc3c2OC[N]3)nc1	OB(O)ONc1ccc(NCCc2onc3c2OC[N-]3)nc1	244.3
[O]B(O)Oc1cnns1	[O-]B(O)Oc1cnns1	435.4
OB(O)SC1=CC=C[N]1	OB(O)Sc1ccc[n-]1	260.9
[O]B(O)c1c[nH]nn1	[O-]B(O)c1c[nH]nn1	323.3
OB(O)C1=C[N]N=N1	OB(O)c1c[n-]nn1	368.4
[O]B(O)c1cc2c(nc1Oc1cccc3c1NCC3)CCC2	[O-]B(O)c1cc2c(nc1Oc1cccc3c1NCC3)CCC2	315.0
OB(O)c1cc2c(nc1Oc1cccc3c1[N]CC3)CCC2	OB(O)c1cc2c(nc1Oc1cccc3c1[N-]CC3)CCC2	160.1
[O]B(O)c1ccc(C#CC2CCCC2)nc1	[O-]B(O)c1ccc(C#CC2CCCC2)nc1	343.3
[O]B(O)c1ccc(Cl)c(OC(c2ccnnn2)C(F)(F)F)c1	[O-]B(O)c1ccc(Cl)c(OC(c2ccnnn2)C(F)(F)F)c1	369.6
[O]B(O)c1cccc(CCCC2CCCCCCC2)c1	[O-]B(O)c1cccc(CCCC2CCCCCCC2)c1	335.2
[O]B(O)c1cccc2cncnc12	[O-]B(O)c1cccc2cncnc12	311.4